Bonds broken and formed (computed, gas phase, 298.15 K, bond dissociation enthalpies in kJ/mol, ±2 kJ/mol)

CSc1cc(C(F)(F)F)[nH]n1 + chloromethane, CCl -> methane, C + FC(F)(F)c1cc(SCCl)n[nH]1: ΔH -5 kJ/mol
  broken: H-C in CSc1cc(C(F)(F)F)[nH]n1 399, C-Cl in chloromethane, CCl 350
  formed: H-C in methane, C 438, C-Cl in FC(F)(F)c1cc(SCCl)n[nH]1 316